Computed conformers (gas phase, atoms numbered as in the SMILES, hydrogens last, from a machine-learned potential, ±0.1 kcal/mol):

CC(=O)CC[SiH2][SiH3]:

conformer: shape | relative energy (kcal/mol)
1: C1-C2-C4-C5 -175°; C2-C4-C5-Si6 71°; C4-C5-Si6-Si7 -71° | 0.00
2: C1-C2-C4-C5 179°; C2-C4-C5-Si6 180°; C4-C5-Si6-Si7 -180° | 0.75
3: C1-C2-C4-C5 -176°; C2-C4-C5-Si6 -179°; C4-C5-Si6-Si7 63° | 0.75
4: C1-C2-C4-C5 -172°; C2-C4-C5-Si6 74°; C4-C5-Si6-Si7 -171° | 1.10
5: C1-C2-C4-C5 -169°; C2-C4-C5-Si6 74°; C4-C5-Si6-Si7 65° | 1.14

CC(=O)CC[SiH2]c1ccc(C)cc1:

1: C1-C2-C4-C5 -171°; C2-C4-C5-Si6 58°; C4-C5-Si6-C7 21°; C5-Si6-C7-C8 79° | 0.00
2: C1-C2-C4-C5 -172°; C2-C4-C5-Si6 59°; C4-C5-Si6-C7 21°; C5-Si6-C7-C8 80° | 0.04
3: C1-C2-C4-C5 -152°; C2-C4-C5-Si6 80°; C4-C5-Si6-C7 -28°; C5-Si6-C7-C8 -75° | 0.35
4: C1-C2-C4-C5 179°; C2-C4-C5-Si6 -179°; C4-C5-Si6-C7 57°; C5-Si6-C7-C8 -109° | 1.08

CC(=O)CC[SiH2]c1ccc(Cl)cc1:

1: C1-C2-C4-C5 177°; C2-C4-C5-Si6 -58°; C4-C5-Si6-C7 -22°; C5-Si6-C7-C8 -81° | 0.00
2: C1-C2-C4-C5 -155°; C2-C4-C5-Si6 80°; C4-C5-Si6-C7 -27°; C5-Si6-C7-C8 -76° | 0.54
3: C1-C2-C4-C5 -180°; C2-C4-C5-Si6 179°; C4-C5-Si6-C7 -58°; C5-Si6-C7-C8 -66° | 1.32
4: C1-C2-C4-C5 -175°; C2-C4-C5-Si6 -177°; C4-C5-Si6-C7 58°; C5-Si6-C7-C8 -95° | 1.36

CC(=O)CC[SiH2]c1ccc(F)cc1:

1: C1-C2-C4-C5 -178°; C2-C4-C5-Si6 58°; C4-C5-Si6-C7 24°; C5-Si6-C7-C8 -97° | 0.00
2: C1-C2-C4-C5 -151°; C2-C4-C5-Si6 83°; C4-C5-Si6-C7 -37°; C5-Si6-C7-C8 -68° | 0.49
3: C1-C2-C4-C5 180°; C2-C4-C5-Si6 -179°; C4-C5-Si6-C7 58°; C5-Si6-C7-C8 -112° | 1.23
4: C1-C2-C4-C5 -175°; C2-C4-C5-Si6 -179°; C4-C5-Si6-C7 -180°; C5-Si6-C7-C8 117° | 1.80

CC(=O)CC[SiH2]c1ccc(N)cc1:

1: C1-C2-C4-C5 -171°; C2-C4-C5-Si6 59°; C4-C5-Si6-C7 20°; C5-Si6-C7-C8 -97°; C9-C10-N11-H25 -156° | 0.00
2: C1-C2-C4-C5 -151°; C2-C4-C5-Si6 81°; C4-C5-Si6-C7 -31°; C5-Si6-C7-C8 -73°; C9-C10-N11-H25 -157° | 0.18
3: C1-C2-C4-C5 148°; C2-C4-C5-Si6 -83°; C4-C5-Si6-C7 37°; C5-Si6-C7-C8 -110°; C9-C10-N11-H25 -26° | 0.20
4: C1-C2-C4-C5 179°; C2-C4-C5-Si6 -179°; C4-C5-Si6-C7 56°; C5-Si6-C7-C8 -113°; C9-C10-N11-H25 -26° | 1.12
5: C1-C2-C4-C5 -179°; C2-C4-C5-Si6 -179°; C4-C5-Si6-C7 180°; C5-Si6-C7-C8 -78°; C9-C10-N11-H25 157° | 1.79

CC(=O)C[SiH2]CBr:

1: C1-C2-C4-Si5 -146°; C2-C4-Si5-C6 43°; C4-Si5-C6-Br7 50° | 0.00
2: C1-C2-C4-Si5 99°; C2-C4-Si5-C6 62°; C4-Si5-C6-Br7 -178° | 0.40
3: C1-C2-C4-Si5 179°; C2-C4-Si5-C6 60°; C4-Si5-C6-Br7 54° | 0.43
4: C1-C2-C4-Si5 94°; C2-C4-Si5-C6 -175°; C4-Si5-C6-Br7 61° | 0.94
5: C1-C2-C4-Si5 -92°; C2-C4-Si5-C6 -36°; C4-Si5-C6-Br7 80° | 1.16